## Computed electron affinities of radicals (gas phase, 298.15 K, ±0.02 eV)

{"radical": "C[C](N)C(=O)NCCO", "anion": "C[C-](N)C(=O)NCCO", "electron_affinity_ev": 1.343}
{"radical": "CC(N)C(=O)[N]CCO", "anion": "CC(N)C(=O)[N-]CCO", "electron_affinity_ev": 3.261}
{"radical": "CC(N)C(=O)NCC[O]", "anion": "CC(N)C(=O)NCC[O-]", "electron_affinity_ev": 2.502}
{"radical": "C[C](N)C(=O)NCN", "anion": "C[C-](N)C(=O)NCN", "electron_affinity_ev": 1.044}
{"radical": "CC([NH])C(=O)NCN", "anion": "CC([NH-])C(=O)NCN", "electron_affinity_ev": 1.599}
{"radical": "CC(N)C(=O)[N]CN", "anion": "CC(N)C(=O)[N-]CN", "electron_affinity_ev": 2.930}
{"radical": "CC(N)C(=O)NC[NH]", "anion": "CC(N)C(=O)NC[NH-]", "electron_affinity_ev": 1.623}
{"radical": "C[C](N)C(=O)NCO", "anion": "C[C-](N)C(=O)NCO", "electron_affinity_ev": 1.164}
{"radical": "CC(N)C(=O)[N]CO", "anion": "CC(N)C(=O)[N-]CO", "electron_affinity_ev": 3.231}
{"radical": "CC(N)C(=O)NC[O]", "anion": "CC(N)C(=O)NC[O-]", "electron_affinity_ev": 2.551}